Deprotonation enthalpies, computed (gas phase, 298.15 K, machine-learned potential, ±3 kJ/mol)

CC(=O)c1cnc(CNc2ncc3n[nH]nc3n2)[nH]1

| ion formed | atom | deprotonation enthalpy (kJ/mol) |
| --- | --- | --- |
| CC(=O)c1cnc(CNc2ncc3n[n-]nc3n2)[nH]1 | N | 1336.8 |
| CC(=O)c1cnc(CNc2ncc3n[nH]nc3n2)[n-]1 | N | 1391.5 |
| CC(=O)c1cnc(C[N-]c2ncc3n[nH]nc3n2)[nH]1 | N | 1426.0 |
| [CH2-]C(=O)c1cnc(CNc2ncc3n[nH]nc3n2)[nH]1 | C | 1499.2 |

CC(=O)c1cnc2nccnc2n1

| ion formed | atom | deprotonation enthalpy (kJ/mol) |
| --- | --- | --- |
| [CH2-]C(=O)c1cnc2nccnc2n1 | C | 1466.9 |

CC(=O)c1cncnc1N(CC1CSCS1)C(F)F

| ion formed | atom | deprotonation enthalpy (kJ/mol) |
| --- | --- | --- |
| [CH2-]C(=O)c1cncnc1N(CC1CSCS1)C(F)F | C | 1431.0 |

CC(=O)c1cncnn1

| ion formed | atom | deprotonation enthalpy (kJ/mol) |
| --- | --- | --- |
| [CH2-]C(=O)c1cncnn1 | C | 1470.8 |